## Calculated deprotonation enthalpy by substituent (isolated molecules, 298.15 K, machine-learned potential, ±0.5 kcal/mol)

substituent: molecule | product | deprotonation enthalpy (kcal/mol)
nitro: CC(=O)C(N)C(=O)OC[N+](=O)[O-] | CC(=O)C(N)C(=O)O[CH-][N+](=O)[O-] | 343.3
formyl: CC(=O)C(N)C(=O)OCC=O | CC(=O)C(N)C(=O)O[CH-]C=O | 346.8
acetyl: CC(=O)COC(=O)C(N)C(C)=O | CC(=O)[CH-]OC(=O)C(N)C(C)=O | 350.4
carboxy: CC(=O)C(N)C(=O)OCC(=O)O | CC(=O)C(N)C(=O)O[CH-]C(=O)O | 354.2
methylsulfonyl: CC(=O)C(N)C(=O)OCS(C)(=O)=O | CC(=O)C(N)C(=O)O[CH-]S(C)(=O)=O | 355.2
methoxycarbonyl: COC(=O)COC(=O)C(N)C(C)=O | COC(=O)[CH-]OC(=O)C(N)C(C)=O | 357.8
cyano: CC(=O)C(N)C(=O)OCC#N | CC(=O)C(N)C(=O)O[CH-]C#N | 357.9
carbamoyl: CC(=O)C(N)C(=O)OCC(N)=O | CC(=O)C(N)C(=O)O[CH-]C(N)=O | 362.9